Calculated reaction thermochemistry (gas phase, 298.15 K, ±0.03 eV):

| reaction | reaction enthalpy (eV) | Gibbs energy of reaction (eV) | log10 K |
| --- | --- | --- | --- |
| CC=C=CCO + O (water) ⇌ CC=C(O)CCO | -1.209 | -0.689 | 11.7 |
| CC=C=CCOC + C (methane) ⇌ C=C=CC + CCOC | 0.135 | 0.061 | -1.0 |
| CC=C=CNC(C)=O + ClCl (chlorine) ⇌ CC(=O)NC=C=CCCl + Cl (hydrogen chloride) | -1.184 | -1.154 | 19.5 |
| CC=C=CS(C)(=O)=O + O (water) ⇌ CC=C(O)CS(C)(=O)=O | -1.339 | -0.818 | 13.8 |
| CC=C=Cc1ccco1 + C (methane) ⇌ C=C=Cc1ccco1 + CC (ethane) | 0.194 | 0.171 | -2.9 |
| CCC=C=CCl + Cl (hydrogen chloride) ⇌ CCC=CC(Cl)Cl | -1.077 | -0.600 | 10.1 |
| CCC=C=CSC + C (methane) ⇌ CC (ethane) + CC=C=CSC | 0.135 | 0.097 | -1.6 |
| CCC=C=C[SiH3] + Br (hydrogen bromide) ⇌ CCC(Br)C=C[SiH3] | -1.109 | -0.629 | 10.6 |
| CN(C)C=C=CB(O)O + C=CC=C (1,3-butadiene) ⇌ CN(C)C1CC=CCC1=CB(O)O | -2.073 | -1.358 | 22.9 |
| CN(C)C=C=CC(F)F + C (methane) ⇌ C=C=CN(C)C + CC(F)F | 0.092 | 0.023 | -0.4 |
| CN(C)C=C=CC1CC1 + Br (hydrogen bromide) ⇌ CN(C)CC(Br)=CC1CC1 | -1.137 | -0.647 | 10.9 |
| CN(C)C=C=CCO + BrBr (bromine) ⇌ CN(C)C=C(Br)C(Br)CO | -1.704 | -1.181 | 20.0 |